Computed conformers of NC(=O)[C@H]1CN[C@H]2C[C@H](NC(=O)c3cncnn3)CC[C@]2(N)NC1 (gas phase, atoms numbered as in the SMILES, hydrogens last, machine-learned potential, ±0.1 kcal/mol)

| conformer | shape | relative energy (kcal/mol) |
| --- | --- | --- |
| 1 | H25-N1-C2-O3 0°; N1-C2-C4-C5 -91°; C8-C9-N10-C11 163°; C9-N10-C11-O12 2°; N10-C11-C13-C14 179°; N6 on C7 equatorial; N10 on C9 axial; N22 on C21 axial; N23 on C21 equatorial; hydrogen bond N6-H···N22 2.29 Å | 0.00 |
| 2 | H25-N1-C2-O3 177°; N1-C2-C4-C5 -44°; C8-C9-N10-C11 -62°; C9-N10-C11-O12 1°; N10-C11-C13-C14 -179°; hydrogen bond N1-H···N6 2.18 Å | 0.51 |
| 3 | H25-N1-C2-O3 -173°; N1-C2-C4-C5 -76°; C8-C9-N10-C11 157°; C9-N10-C11-O12 -2°; N10-C11-C13-C14 177°; N6 on C7 equatorial; N10 on C9 axial; N22 on C21 axial; N23 on C21 equatorial | 1.04 |
| 4 | H25-N1-C2-O3 -3°; N1-C2-C4-C5 88°; C8-C9-N10-C11 75°; C9-N10-C11-O12 0°; N10-C11-C13-C14 -178°; N6 on C7 equatorial; N10 on C9 axial; N22 on C21 axial; N23 on C21 equatorial | 2.09 |
| 5 | H25-N1-C2-O3 0°; N1-C2-C4-C5 129°; C8-C9-N10-C11 -63°; C9-N10-C11-O12 -1°; N10-C11-C13-C14 -180°; hydrogen bond N23-H···O3 2.18 Å | 2.91 |